Computed heats of reaction (isolated molecules, 298.15 K, from a machine-learned potential, ±0.6 kcal/mol):

reaction: type | heat of reaction (kcal/mol)
N#CC(Cl)C(=O)CS + hydrogen chloride, Cl → N#CCC(=O)CS + chlorine, ClCl: reverse of the chlorination of a saturated carbon | 20.1
NC(=O)CC(O)(O)CS → NC(=O)CC(=O)CS + water, O: reverse of the hydration of the carbonyl group | 10.3